**Conformers (calculated, gas phase, atoms numbered as in the SMILES, hydrogens last, ±0.4 kJ/mol)**

**CO[C@H]1C[C@H]2O[C@@](Br)(OC(F)(F)F)[C@@H]2[C@@](NN)(C(=O)O)[C@@H]1N**

{"conformer": "1", "shape": "C1-O2-C3-C4 73°; O6-C7-O9-C10 -35°; C7-O9-C10-F11 -162°; C14-C15-N16-N17 174°; C15-N16-N17-H32 -80°; O2 on C3 equatorial; O6 on C5 equatorial; C7 on C14 equatorial; N16 on C15 axial; C18 on C15 equatorial; N22 on C21 equatorial; hydrogen bond O20-H···N22 1.73 Å", "delta_e_kj_per_mol": 0.00}
{"conformer": "2", "shape": "C1-O2-C3-C4 -59°; O6-C7-O9-C10 82°; C7-O9-C10-F11 -173°; C14-C15-N16-N17 92°; C15-N16-N17-H32 121°; O2 on C3 equatorial; O6 on C5 equatorial; C7 on C14 equatorial; N16 on C15 axial; C18 on C15 equatorial; N22 on C21 equatorial; hydrogen bond N16-H···N22 2.13 Å; hydrogen bond N22-H···O2 2.26 Å", "delta_e_kj_per_mol": 11.72}
{"conformer": "3", "shape": "C1-O2-C3-C4 78°; O6-C7-O9-C10 -177°; C7-O9-C10-F11 96°; C14-C15-N16-N17 90°; C15-N16-N17-H32 -78°; O2 on C3 equatorial; O6 on C5 equatorial; C7 on C14 equatorial; N16 on C15 axial; C18 on C15 equatorial; N22 on C21 equatorial; hydrogen bond N16-H···N22 2.19 Å; hydrogen bond N17-H···O19 2.18 Å", "delta_e_kj_per_mol": 12.13}
{"conformer": "4", "shape": "C1-O2-C3-C4 -54°; O6-C7-O9-C10 -34°; C7-O9-C10-F11 80°; C14-C15-N16-N17 94°; C15-N16-N17-H32 -140°; O2 on C3 equatorial; O6 on C5 equatorial; C7 on C14 equatorial; N16 on C15 axial; C18 on C15 equatorial; N22 on C21 equatorial; hydrogen bond N16-H···N22 2.16 Å", "delta_e_kj_per_mol": 15.85}
{"conformer": "5", "shape": "C1-O2-C3-C4 77°; O6-C7-O9-C10 179°; C7-O9-C10-F11 94°; C14-C15-N16-N17 -54°; C15-N16-N17-H32 95°; O2 on C3 equatorial; O6 on C5 equatorial; C7 on C14 equatorial; N16 on C15 axial; C18 on C15 equatorial; N22 on C21 equatorial", "delta_e_kj_per_mol": 19.80}

**CO[C@H]1C[C@H]2OCC[C@@H]([N+](=O)[O-])[C@@H]2CO1**

{"conformer": "1", "shape": "C1-O2-C3-C4 174°; C8-C9-N10-O11 58°; O2 on C3 equatorial; O6 on C5 equatorial; C9 on C13 equatorial; C4 on C5 equatorial; N10 on C9 equatorial; C14 on C13 equatorial", "delta_e_kj_per_mol": 0.00}
{"conformer": "2", "shape": "C1-O2-C3-C4 -59°; C8-C9-N10-O11 -121°; O2 on C3 equatorial; O6 on C5 equatorial; C9 on C13 equatorial; C4 on C5 equatorial; N10 on C9 equatorial; C14 on C13 equatorial", "delta_e_kj_per_mol": 9.45}
{"conformer": "3", "shape": "C1-O2-C3-C4 173°; C8-C9-N10-O11 -123°", "delta_e_kj_per_mol": 11.76}
{"conformer": "4", "shape": "C1-O2-C3-C4 87°; C8-C9-N10-O11 59°; O2 on C3 equatorial; O6 on C5 equatorial; C9 on C13 equatorial; C4 on C5 equatorial; N10 on C9 equatorial; C14 on C13 equatorial", "delta_e_kj_per_mol": 17.14}

**CO[C@H]1C[C@@H]2OCC[C@H]([N+](=O)[O-])[C@@H]2CO1**

{"conformer": "1", "shape": "C1-O2-C3-C4 171°; C8-C9-N10-O11 175°", "delta_e_kj_per_mol": 0.00}
{"conformer": "2", "shape": "C1-O2-C3-C4 174°; C8-C9-N10-O11 -17°", "delta_e_kj_per_mol": 1.40}
{"conformer": "3", "shape": "C1-O2-C3-C4 70°; C8-C9-N10-O11 178°", "delta_e_kj_per_mol": 17.83}